Conformers (calculated, gas phase, atoms numbered as in the SMILES, hydrogens last, ±0.1 kcal/mol)

COCCOC(=O)OCN(C)C

conformer,shape,energy above the lowest (kcal/mol)
1,C1-O2-C3-C4 87°; O2-C3-C4-O5 -74°; C3-C4-O5-C6 177°; C4-O5-C6-O7 0°; O5-C6-O8-C9 177°,0.00
2,C1-O2-C3-C4 85°; O2-C3-C4-O5 -73°; C3-C4-O5-C6 -179°; C4-O5-C6-O7 1°; O5-C6-O8-C9 -179°,0.47
3,C1-O2-C3-C4 78°; O2-C3-C4-O5 174°; C3-C4-O5-C6 175°; C4-O5-C6-O7 -2°; O5-C6-O8-C9 177°,0.96
4,C1-O2-C3-C4 -174°; O2-C3-C4-O5 66°; C3-C4-O5-C6 80°; C4-O5-C6-O7 5°; O5-C6-O8-C9 12°,1.24
5,C1-O2-C3-C4 -178°; O2-C3-C4-O5 66°; C3-C4-O5-C6 80°; C4-O5-C6-O7 2°; O5-C6-O8-C9 0°,1.73

C[S@@](=O)C[C@@H](Cl)C(F)F

conformer,shape,energy above the lowest (kcal/mol)
1,C1-S2-C4-C5 -76°; S2-C4-C5-Cl6 91°; C4-C5-C7-F8 64°,0.00
2,C1-S2-C4-C5 -167°; S2-C4-C5-Cl6 162°; C4-C5-C7-F8 67°,0.77
3,C1-S2-C4-C5 -166°; S2-C4-C5-Cl6 176°; C4-C5-C7-F8 -58°,0.86
4,C1-S2-C4-C5 -76°; S2-C4-C5-Cl6 156°; C4-C5-C7-F8 -61°,0.97
5,C1-S2-C4-C5 -73°; S2-C4-C5-Cl6 93°; C4-C5-C7-F8 56°,1.29

C[S@@](=O)C[C@H](Cl)C(F)F

conformer,shape,energy above the lowest (kcal/mol)
1,C1-S2-C4-C5 -168°; S2-C4-C5-Cl6 -68°; C4-C5-C7-F8 52°,0.00
2,C1-S2-C4-C5 -168°; S2-C4-C5-Cl6 -67°; C4-C5-C7-F8 -55°,1.05
3,C1-S2-C4-C5 -173°; S2-C4-C5-Cl6 -160°; C4-C5-C7-F8 62°,1.43
4,C1-S2-C4-C5 -78°; S2-C4-C5-Cl6 -113°; C4-C5-C7-F8 54°,2.57
5,C1-S2-C4-C5 -100°; S2-C4-C5-Cl6 -172°; C4-C5-C7-F8 55°,2.57

CC(=O)c1cccc(P(C)C)c1

conformer,shape,energy above the lowest (kcal/mol)
1,C1-C2-C4-C5 179°; C7-C8-P9-C10 51°,0.00
2,C1-C2-C4-C5 2°; C7-C8-P9-C10 -169°,0.04
3,C1-C2-C4-C5 -180°; C7-C8-P9-C10 130°,0.10
4,C1-C2-C4-C5 180°; C7-C8-P9-C10 -7°,0.20
5,C1-C2-C4-C5 0°; C7-C8-P9-C10 51°,0.54